Molecules relaxed and distorted, computed positions (Å). Atoms in the order of the SMILES, hydrogens last

C=C/C=C/C(=C)NC(C)=O

3.586 eV higher:
atom,x (Å),y (Å),z (Å)
C1,-0.782,-0.825,3.820
C2,-1.158,0.018,2.918
C3,-0.581,0.150,1.479
C4,-1.064,0.743,0.567
C5,-0.587,0.715,-0.812
C6,-1.305,1.510,-1.706
N7,0.565,0.244,-1.152
C8,1.181,-0.049,-2.321
C9,2.495,-0.945,-2.262
O10,0.653,0.080,-3.338
H11,-1.237,-0.809,4.862
H12,0.194,-1.487,3.720
H13,-1.986,0.630,3.223
H14,0.176,-0.643,1.404
H15,-2.065,1.403,0.823
H16,-1.056,1.504,-2.663
H17,-2.345,1.945,-1.518
H18,1.051,-0.196,-0.292
H19,2.990,-0.822,-3.064
H20,2.111,-2.016,-2.050
H21,3.119,-0.681,-1.360

Relaxed:
atom,x (Å),y (Å),z (Å)
C1,-0.755,-0.843,3.862
C2,-1.215,-0.067,2.872
C3,-0.657,-0.057,1.535
C4,-1.142,0.711,0.543
C5,-0.655,0.786,-0.832
C6,-1.366,1.443,-1.765
N7,0.561,0.131,-1.077
C8,1.135,-0.154,-2.291
C9,2.440,-0.908,-2.184
O10,0.638,0.142,-3.357
H11,-1.199,-0.826,4.845
H12,0.080,-1.514,3.702
H13,-2.053,0.596,3.057
H14,0.172,-0.736,1.365
H15,-1.994,1.347,0.752
H16,-1.051,1.500,-2.791
H17,-2.293,1.904,-1.461
H18,1.089,-0.135,-0.266
H19,2.998,-0.762,-3.102
H20,2.228,-1.972,-2.070
H21,3.036,-0.583,-1.335

CC(=O)N[C@H]1N[C@H]1[SiH3]

Relaxed:
atom,x (Å),y (Å),z (Å)
C1,-2.034,-2.028,0.049
C2,-1.357,-0.864,-0.629
O3,-1.215,-0.801,-1.837
N4,-0.911,0.121,0.195
C5,-0.221,1.257,-0.319
N6,0.404,2.060,0.705
C7,1.263,1.356,-0.304
Si8,2.373,0.031,0.390
H9,-3.012,-2.171,-0.404
H10,-2.147,-1.889,1.121
H11,-1.446,-2.925,-0.137
H12,-0.973,0.035,1.193
H13,-0.738,1.740,-1.137
H14,0.328,3.044,0.481
H15,1.667,1.979,-1.096
H16,3.535,0.664,1.041
H17,1.635,-0.766,1.385
H18,2.849,-0.845,-0.698

0.270 eV higher:
atom,x (Å),y (Å),z (Å)
C1,-2.031,-2.038,0.036
C2,-1.390,-0.856,-0.657
O3,-1.219,-0.822,-1.825
N4,-0.894,0.136,0.175
C5,-0.204,1.245,-0.300
N6,0.428,2.088,0.701
C7,1.305,1.337,-0.327
Si8,2.355,-0.014,0.429
H9,-3.025,-2.176,-0.407
H10,-2.107,-1.903,1.107
H11,-1.395,-2.911,-0.136
H12,-0.997,0.066,1.183
H13,-0.749,1.730,-1.120
H14,0.328,3.021,0.458
H15,1.671,1.986,-1.079
H16,3.549,0.661,1.073
H17,1.646,-0.815,1.406
H18,2.844,-0.848,-0.668